Calculated enthalpies of isomers of C15H23NO (gas phase, 298.15 K, ±1.1 kJ/mol)

isomer,ΔH relative to the lowest isomer listed (kJ/mol)
Cc1ccc(CO[C@@H]2CC[C@H](N(C)C)C2)cc1,2.6
Cc1ccc(CO[C@@H]2CC[C@@H](N(C)C)C2)cc1,0.0